## Computed conformers of CN(C)c1cccc(C=O)c1N(C)C (gas phase, atoms numbered as in the SMILES, hydrogens last, machine-learned potential, ±0.4 kJ/mol)

| conformer | shape | ΔE (kJ/mol) |
| --- | --- | --- |
| 1 | C1-N2-C4-C5 -18°; C7-C8-C9-O10 -20°; C8-C11-N12-C13 -63° | 0.0 |
| 2 | C1-N2-C4-C5 -63°; C7-C8-C9-O10 0°; C8-C11-N12-C13 -115° | 3.4 |